Bond strengths (calculated, gas phase, 298.15 K, ±0.02 eV)

CC(C)(CN)CCN:

bond: radicals formed; bond dissociation enthalpy (eV)
- C-C: [CH3] + C[C](CN)CCN; 3.794
- C-C: C[C](C)CCN + [CH2]N; 3.442
- C-N: [CH2]C(C)(C)CCN + [NH2]; 3.778
- C-C: C[C](C)CN + [CH2]CN; 3.758
- C-C: [CH2]C(C)(C)CN + [CH2]N; 3.542
- C-N: [CH2]CC(C)(C)CN + [NH2]; 3.688
- C-H: [CH2]C(C)(CN)CCN + [H]; 4.408
- C-H: CC(C)([CH]N)CCN + [H]; 4.020
- N-H: CC(C)(C[NH])CCN + [H]; 4.319
- C-H: CC(C)([CH]CN)CN + [H]; 4.283
- C-H: CC(C)(CN)C[CH]N + [H]; 3.950
- N-H: CC(C)(CN)CC[NH] + [H]; 4.353

CC(C)(CN)CCO:

- C-C: [CH3] + C[C](CN)CCO; 3.710
- C-C: C[C](C)CCO + [CH2]N; 3.567
- C-N: [CH2]C(C)(C)CCO + [NH2]; 3.876
- C-C: C[C](C)CN + [CH2]CO; 3.880
- C-C: [CH2]C(C)(C)CN + [CH2]O; 3.851
- C-O: [CH2]CC(C)(C)CN + [OH]; 4.183
- C-H: [CH2]C(C)(CN)CCO + [H]; 4.401
- C-H: CC(C)([CH]N)CCO + [H]; 4.054
- N-H: CC(C)(C[NH])CCO + [H]; 4.360
- C-H: CC(C)([CH]CO)CN + [H]; 4.302
- C-H: CC(C)(CN)C[CH]O + [H]; 3.992
- O-H: CC(C)(CN)CC[O] + [H]; 4.682